Computed heats of reaction (isolated molecules, 298.15 K, ±0.017 to 0.04 eV):

| reaction | ΔH (eV) | ΔG (eV) |
| --- | --- | --- |
| Nc1ccncc1Cc1ccccc1 + C (methane) → Cc1ccccc1 (toluene) + Cc1cnccc1N | 0.170 | 0.030 |
| Nc1ccncc1Cc1ccccc1 + ClCl (chlorine) → Nc1ccncc1Cc1ccccc1Cl + Cl (hydrogen chloride) | -1.260 | -1.231 |
| CCOC1OCCS1 + C (methane) → CC (ethane) + COC1OCCS1 | 0.251 | 0.220 |
| CCOC1OCCS1 + ClCl (chlorine) → CCOC1(Cl)OCCS1 + Cl (hydrogen chloride) | -1.314 | -1.280 |
| FC1CCN(Cc2ccccc2)CC1 + O[N+](=O)[O-] (nitric acid) → O=[N+]([O-])c1ccccc1CN1CCC(F)CC1 + O (water) | -1.278 | -1.191 |
| FC1CCN(Cc2ccccc2)CC1 + ClCl (chlorine) → FC1CCN(C(Cl)c2ccccc2)CC1 + Cl (hydrogen chloride) | -1.454 | -1.417 |
| Cc1cn[nH]c1 + ClCl (chlorine) → Cc1cn[nH]c1Cl + Cl (hydrogen chloride) | -1.174 | -1.160 |
| Cc1cn[nH]c1 + O[N+](=O)[O-] (nitric acid) → Cc1c[nH]nc1[N+](=O)[O-] + O (water) | -1.191 | -1.108 |
| COC(=O)C(NC(=O)c1ccccc1)SC + ClCl (chlorine) → COC(=O)C(NC(=O)c1ccc(Cl)cc1)SC + Cl (hydrogen chloride) | -1.257 | -1.241 |
| COC(=O)C(NC(=O)c1ccccc1)SC + C (methane) → COC(=O)C(NC=O)SC + Cc1ccccc1 (toluene) | 0.396 | 0.240 |
| O=C1CCC(C2CC2)CC1C1CC1 + [H][H] (hydrogen) → CCCC1CCC(=O)C(C2CC2)C1 | -1.531 | -1.201 |
| O=C1CCC(C2CC2)CC1C1CC1 + CN (methylamine) → CN=C1CCC(C2CC2)CC1C1CC1 + O (water) | 0.085 | 0.149 |
| Oc1cccs1 (2-hydroxythiophene) + ClCl (chlorine) → Oc1cc(Cl)cs1 + Cl (hydrogen chloride) | -1.207 | -1.189 |
| Oc1cccs1 (2-hydroxythiophene) + O[N+](=O)[O-] (nitric acid) → O=[N+]([O-])c1ccc(O)s1 + O (water) | -1.207 | -1.142 |
| CCCC=CC(=O)COC + O (water) → CCCC(O)CC(=O)COC | -0.427 | 0.070 |
| CCCC=CC(=O)COC + Cl (hydrogen chloride) → CCCCC(Cl)C(=O)COC | -0.461 | 0.008 |
| CCN=CC[N+](=O)[O-] + ClCl (chlorine) → CCN=CC(Cl)[N+](=O)[O-] + Cl (hydrogen chloride) | -1.036 | -1.010 |
| CCN=CC[N+](=O)[O-] + [H][H] (hydrogen) → CCNCC[N+](=O)[O-] | -0.983 | -0.593 |
| CC(C)(C)C1CCC2CCCCC21 + C (methane) → CC(C)C (isobutane) + CC1CCC2CCCCC12 | 0.113 | -0.015 |
| CC(C)(C)C1CCC2CCCCC21 + ClCl (chlorine) → CC(C)(C)C1CC(Cl)C2CCCCC21 + Cl (hydrogen chloride) | -1.420 | -1.402 |
| PC=CS + Cl (hydrogen chloride) → PC(Cl)CS | -0.534 | -0.045 |
| PC=CS + Br (hydrogen bromide) → PC(Br)CS | -0.641 | -0.149 |
| COC1CC(C)CO1 + ClCl (chlorine) → COC1CC(CCl)CO1 + Cl (hydrogen chloride) | -1.257 | -1.226 |
| COC1CC(C)CO1 + ClCl (chlorine) → COC1OCC(C)C1Cl + Cl (hydrogen chloride) | -1.281 | -1.247 |